**Bond lengths and angles of Sc1nnco1 (computed, isolated molecules, atoms numbered as in the SMILES, hydrogens last)**

bond: length (Å)
S1-C2: 1.735
C2:N3: 1.290
N3:N4: 1.406
N4:C5: 1.282
C5:O6: 1.360
O6:C2: 1.354

angle: value (degrees)
S1-C2-N3: 129.4
S1-C2-O6: 116.8
N3-C2-O6: 113.8
C2-N3-N4: 105.3
N3-N4-C5: 105.9
N4-C5-O6: 113.6
C5-O6-C2: 101.3